Computed conformers of C#Cc1cc(F)cc(COC(=O)O)c1C(=O)OC (isolated molecules, atoms numbered as in the SMILES, hydrogens last, ±0.4 kJ/mol)

conformer	shape	relative energy (kJ/mol)
1	C7-C8-C9-O10 19°; C8-C9-O10-C11 81°; C9-O10-C11-O12 2°; O10-C11-O13-H24 -180°; C8-C14-C15-O16 -39°	0.00
2	C7-C8-C9-O10 125°; C8-C9-O10-C11 168°; C9-O10-C11-O12 6°; O10-C11-O13-H24 -179°; C8-C14-C15-O16 -54°	1.19
3	C7-C8-C9-O10 14°; C8-C9-O10-C11 178°; C9-O10-C11-O12 -1°; O10-C11-O13-H24 180°; C8-C14-C15-O16 -43°	2.62
4	C7-C8-C9-O10 104°; C8-C9-O10-C11 123°; C9-O10-C11-O12 2°; O10-C11-O13-H24 178°; C8-C14-C15-O16 98°	4.93